**Deprotonation enthalpies of COC(=O)CO[SiH3] (computed, gas phase, 298.15 K, from a machine-learned potential, ±0.4 kcal/mol)**

| ion formed | atom | deprotonation enthalpy (kcal/mol) |
| --- | --- | --- |
| COC(=O)[CH-]O[SiH3] | C | 366.3 |